Geometry and vibrations (computed, isolated molecules, Å, at the energy minimum)

CS(=O)(=O)c1ccnc(CCO)n1, C7H10N2O3S:

23
CS(=O)(=O)c1ccnc(CCO)n1 C7H10N2O3S
C 1.5716 -0.4550 3.0563
S 0.6808 -1.7801 2.3161
O 1.6157 -2.6948 1.7379
O -0.3214 -2.2460 3.2279
C -0.1879 -0.9800 0.9699
C -1.5066 -1.3145 0.7173
C -2.0630 -0.7000 -0.3941
N -1.3824 0.1618 -1.1514
C -0.1158 0.4222 -0.8044
C 0.6629 1.4021 -1.6323
C 0.1085 1.6060 -3.0336
O -1.1334 2.2778 -3.0354
N 0.5172 -0.1277 0.2401
H 0.8658 0.2683 3.4541
H 2.2220 -0.0139 2.3080
H 2.1484 -0.9112 3.8579
H -2.0482 -2.0000 1.3496
H -3.0854 -0.8957 -0.6887
H 1.6960 1.0563 -1.6723
H 0.6668 2.3622 -1.1104
H 0.0314 0.6405 -3.5432
H 0.7972 2.2277 -3.6016
H -1.7401 1.6941 -2.5676

Harmonic vibrations (cm^-1): 23, 34, 109, 117, 145, 173, 194, 239, 263, 277, 298, 345, 394, 426, 490, 509, 540, 573, 579, 644, 708, 775, 796, 848, 866, 892, 958, 978, 983, 1010, 1014, 1078, 1102, 1110, 1172, 1195, 1213, 1221, 1253, 1307, 1348, 1354, 1383, 1402, 1438, 1446, 1453, 1464, 1465, 1470, 1514, 1602, 1612, 3016, 3045, 3065, 3101, 3108, 3170, 3188, 3189, 3235, 3772
Zero-point energy: 464.7 kJ/mol
Entropy at 298.15 K (vibrations below 60 cm^-1 counted as 60): 465.4 J/(mol K)
Rotational constants (GHz): 1.783, 0.370, 0.332

C=C[C@H](S)c1nnc(C(=O)[C@H]2CCOC2)o1, C10H12N2O3S:

28
C=C[C@H](S)c1nnc(C(=O)[C@H]2CCOC2)o1 C10H12N2O3S
C -1.3328 -3.3540 -2.3755
C -0.2708 -4.0391 -1.9583
C 0.9087 -3.4642 -1.2299
S 1.1980 -4.3303 0.3525
C 0.8536 -1.9961 -1.0280
N 1.6250 -1.1047 -1.5610
N 1.1953 0.1203 -1.0547
C 0.2067 -0.1459 -0.2657
C -0.6080 0.8209 0.5210
O -1.5408 0.4203 1.1753
C -0.1461 2.2544 0.4283
C -1.1213 3.2356 1.0941
C -0.2753 3.8926 2.1889
O 0.7380 2.9465 2.4921
C 1.1579 2.4476 1.2424
O -0.0726 -1.4675 -0.1977
H -2.1354 -3.8550 -2.8952
H -1.4363 -2.2903 -2.2149
H -0.2068 -5.1061 -2.1291
H 1.8187 -3.6517 -1.8008
H -0.0152 -4.0760 0.8576
H 0.0437 2.4719 -0.6214
H -1.9515 2.6835 1.5278
H -1.5140 3.9623 0.3869
H 0.1824 4.8192 1.8254
H -0.8229 4.1003 3.1032
H 1.7988 3.1718 0.7300
H 1.7231 1.5339 1.4070

Harmonic vibrations (cm^-1): 20, 33, 38, 57, 83, 87, 92, 132, 170, 224, 251, 264, 297, 304, 332, 362, 386, 497, 526, 580, 620, 642, 698, 712, 722, 748, 807, 828, 874, 906, 944, 949, 954, 965, 983, 992, 996, 1002, 1015, 1042, 1066, 1096, 1104, 1137, 1142, 1220, 1229, 1244, 1266, 1277, 1294, 1308, 1323, 1330, 1359, 1381, 1400, 1437, 1461, 1500, 1516, 1530, 1563, 1600, 1688, 1767, 2702, 3004, 3016, 3084, 3084, 3098, 3127, 3131, 3143, 3159, 3179, 3251
Zero-point energy: 564.4 kJ/mol
Entropy at 298.15 K (vibrations below 60 cm^-1 counted as 60): 532.7 J/(mol K)
Rotational constants (GHz): 1.156, 0.219, 0.213

C=C[C@H](S)c1nnc(C(=O)[C@@H]2CCOC2)o1, C10H12N2O3S:

28
C=C[C@H](S)c1nnc(C(=O)[C@@H]2CCOC2)o1 C10H12N2O3S
C 4.2451 1.4963 2.3451
C 3.6166 1.3181 1.1862
C 3.6135 0.0122 0.4495
S 4.4546 0.1338 -1.1712
C 2.2410 -0.5230 0.2735
N 1.7698 -1.6602 0.6681
N 0.4366 -1.6786 0.2579
C 0.2303 -0.5529 -0.3417
C -1.0257 -0.0775 -0.9808
O -1.0307 0.9735 -1.5781
C -2.2289 -0.9694 -0.8022
C -3.4227 -0.4637 -1.6098
C -4.1282 0.5045 -0.6415
O -3.4521 0.4040 0.6140
C -2.7609 -0.8258 0.6291
O 1.3284 0.2377 -0.3710
H 4.2330 2.4540 2.8432
H 4.7898 0.6917 2.8203
H 3.0722 2.1301 0.7189
H 4.1755 -0.7384 1.0024
H 3.6304 1.0616 -1.6731
H -1.9449 -1.9985 -1.0172
H -3.1117 0.0321 -2.5251
H -4.0705 -1.2996 -1.8645
H -5.1798 0.2401 -0.5138
H -4.0574 1.5408 -0.9622
H -1.9906 -0.7801 1.3944
H -3.4327 -1.6626 0.8497

Harmonic vibrations (cm^-1): 26, 32, 44, 54, 71, 83, 106, 132, 154, 183, 214, 255, 272, 303, 330, 373, 399, 425, 519, 597, 626, 654, 697, 701, 745, 762, 821, 842, 858, 920, 935, 940, 947, 950, 959, 986, 989, 1011, 1012, 1042, 1057, 1098, 1118, 1144, 1167, 1218, 1226, 1252, 1252, 1265, 1272, 1282, 1324, 1324, 1349, 1381, 1401, 1439, 1460, 1491, 1522, 1535, 1566, 1600, 1690, 1763, 2699, 3005, 3038, 3083, 3103, 3108, 3115, 3128, 3145, 3151, 3169, 3247
Zero-point energy: 563.2 kJ/mol
Entropy at 298.15 K (vibrations below 60 cm^-1 counted as 60): 538.2 J/(mol K)
Rotational constants (GHz): 1.140, 0.215, 0.209

CCOc1cc(F)nc([N+](=O)[O-])c1, C7H7FN2O3:

20
CCOc1cc(F)nc([N+](=O)[O-])c1 C7H7FN2O3
C 2.9361 -1.7899 -0.4631
C 1.9370 -0.6982 -0.1832
O 0.6337 -1.2707 -0.3411
C -0.4244 -0.4774 -0.1346
C -1.6808 -1.0526 -0.3095
C -2.7789 -0.2416 -0.0978
F -3.9861 -0.7687 -0.2604
N -2.7518 1.0231 0.2550
C -1.5445 1.5237 0.4086
N -1.5017 2.9582 0.8102
O -0.3884 3.4428 0.9741
O -2.5556 3.5413 0.9460
C -0.3422 0.8681 0.2402
H 2.8250 -2.1573 -1.4806
H 3.9460 -1.4036 -0.3401
H 2.7943 -2.6198 0.2251
H 2.0402 -0.3169 0.8344
H 2.0482 0.1331 -0.8818
H -1.7894 -2.0855 -0.5982
H 0.5833 1.3920 0.3969

Harmonic vibrations (cm^-1): 28, 64, 108, 119, 160, 222, 223, 251, 265, 321, 337, 419, 464, 517, 548, 620, 655, 660, 724, 776, 806, 836, 877, 880, 900, 972, 1010, 1030, 1079, 1146, 1168, 1188, 1206, 1316, 1325, 1363, 1383, 1410, 1437, 1477, 1495, 1510, 1510, 1532, 1614, 1620, 1674, 3034, 3058, 3083, 3141, 3146, 3238, 3272
Zero-point energy: 378.1 kJ/mol
Entropy at 298.15 K (vibrations below 60 cm^-1 counted as 60): 447.1 J/(mol K)
Rotational constants (GHz): 1.056, 0.546, 0.362